Geometry (computed, isolated molecules, Å, at the energy minimum)

28
C9H16N2O
H -1.425 -0.805 0.594
C -0.407 -0.482 0.844
H 0.523 -3.340 -1.488
C 0.572 -1.413 0.165
O 0.601 -2.398 -3.284
H -0.329 1.689 3.262
H 0.808 1.231 0.523
C -1.153 1.734 1.236
H 1.876 1.431 -2.226
H 0.413 -2.455 0.444
C 0.521 -2.406 -2.070
H 2.399 -0.087 -2.467
H -0.308 1.988 -1.578
H -0.748 -1.109 2.919
C -0.469 0.986 -1.172
C -0.228 0.938 0.323
H 0.095 -0.146 -2.922
C 0.451 0.008 -1.903
N 0.403 -1.308 -1.281
N 1.832 0.490 -1.858
H -0.934 2.801 1.244
C -0.960 1.073 2.623
C -0.289 -0.300 2.353
H -2.184 1.612 0.897
H 0.767 -0.265 2.629
H -1.506 0.712 -1.384
H -1.912 0.955 3.136
H 1.592 -1.133 0.443
SMILES: N[C@@H]1C[C@H]2CCC[C@@H]2CN1C=O